Conformers, calculated (gas phase, atoms numbered as in the SMILES, hydrogens last, from a machine-learned potential, ±0.4 kJ/mol)

O=C[C@@H]1C[C@@H]([N+](=O)[O-])C(=O)O1

conformer: shape | relative energy (kJ/mol)
1: O1-C2-C3-C4 -28°; C4-C5-N6-O7 51° | 0.00
2: O1-C2-C3-C4 -25°; C4-C5-N6-O7 47° | 1.37
3: O1-C2-C3-C4 106°; C4-C5-N6-O7 -135° | 8.77

CN(C)c1cc(O[C@@H]2COCC[C@@]2(Cl)C#N)co1

1: C1-N2-C4-C5 9°; C5-C6-O7-C8 -64°; C6-O7-C8-C9 -76°; O7 on C8 axial; Cl14 on C13 equatorial; C15 on C13 axial | 0.00
2: C1-N2-C4-C5 -9°; C5-C6-O7-C8 91°; C6-O7-C8-C9 -63°; O7 on C8 axial; Cl14 on C13 equatorial; C15 on C13 axial | 1.95
3: C1-N2-C4-C5 9°; C5-C6-O7-C8 -42°; C6-O7-C8-C9 -69°; O7 on C8 equatorial; Cl14 on C13 axial; C15 on C13 equatorial | 2.21
4: C1-N2-C4-C5 -146°; C5-C6-O7-C8 164°; C6-O7-C8-C9 -135°; O7 on C8 equatorial; Cl14 on C13 axial; C15 on C13 equatorial | 2.31
5: C1-N2-C4-C5 9°; C5-C6-O7-C8 -31°; C6-O7-C8-C9 -70°; O7 on C8 equatorial; Cl14 on C13 axial; C15 on C13 equatorial | 2.62

O=[N+]([O-])c1cccc(NCO)c1

1: O1-N2-C4-C5 -3°; C7-C8-N9-C10 -160°; C8-N9-C10-O11 67°; N9-C10-O11-H19 -69° | 0.00
2: O1-N2-C4-C5 -178°; C7-C8-N9-C10 21°; C8-N9-C10-O11 67°; N9-C10-O11-H19 -64° | 1.49
3: O1-N2-C4-C5 3°; C7-C8-N9-C10 160°; C8-N9-C10-O11 80°; N9-C10-O11-H19 52° | 1.59
4: O1-N2-C4-C5 1°; C7-C8-N9-C10 -168°; C8-N9-C10-O11 65°; N9-C10-O11-H19 -170° | 5.37
5: O1-N2-C4-C5 1°; C7-C8-N9-C10 164°; C8-N9-C10-O11 180°; N9-C10-O11-H19 -65° | 8.46

CS[C@@]12C[C@@H](OCS(N)(=O)=O)[C@@H]3[C@H](CN)CC[C@@]31CCN2

1: C1-S2-C3-C4 74°; C4-C5-O6-C7 56°; C5-O6-C7-S8 112°; O6-C7-S8-N9 43°; C7-S8-N9-H30 132°; hydrogen bond N9-H···N15 2.10 Å; hydrogen bond N15-H···O11 2.08 Å | 0.00
2: C1-S2-C3-C4 79°; C4-C5-O6-C7 -69°; C5-O6-C7-S8 115°; O6-C7-S8-N9 41°; C7-S8-N9-H30 151° | 3.58
3: C1-S2-C3-C4 76°; C4-C5-O6-C7 -70°; C5-O6-C7-S8 -85°; O6-C7-S8-N9 -57°; C7-S8-N9-H30 106° | 9.01
4: C1-S2-C3-C4 46°; C4-C5-O6-C7 -172°; C5-O6-C7-S8 87°; O6-C7-S8-N9 -177°; C7-S8-N9-H30 111° | 17.15
5: C1-S2-C3-C4 -31°; C4-C5-O6-C7 -108°; C5-O6-C7-S8 75°; O6-C7-S8-N9 56°; C7-S8-N9-H30 -119° | 17.44

CS[C@@]12C[C@H](OCS(N)(=O)=O)[C@@H]3[C@@H](CN)CC[C@@]31CCN2

1: C1-S2-C3-C4 53°; C4-C5-O6-C7 143°; C5-O6-C7-S8 -87°; O6-C7-S8-N9 174°; C7-S8-N9-H30 123° | 0.00
2: C1-S2-C3-C4 76°; C4-C5-O6-C7 126°; C5-O6-C7-S8 79°; O6-C7-S8-N9 179°; C7-S8-N9-H30 116° | 0.14
3: C1-S2-C3-C4 75°; C4-C5-O6-C7 158°; C5-O6-C7-S8 162°; O6-C7-S8-N9 49°; C7-S8-N9-H30 -60° | 1.50
4: C1-S2-C3-C4 77°; C4-C5-O6-C7 122°; C5-O6-C7-S8 81°; O6-C7-S8-N9 -179°; C7-S8-N9-H30 114° | 2.66
5: C1-S2-C3-C4 75°; C4-C5-O6-C7 61°; C5-O6-C7-S8 68°; O6-C7-S8-N9 -85°; C7-S8-N9-H30 116° | 8.02

O=CCCCCP(=O)(O)O

1: O1-C2-C3-C4 13°; C2-C3-C4-C5 80°; C3-C4-C5-C6 -78°; C4-C5-C6-P7 86°; C5-C6-P7-O8 -9°; hydrogen bond O10-H···O1 1.97 Å | 0.00
2: O1-C2-C3-C4 92°; C2-C3-C4-C5 -67°; C3-C4-C5-C6 127°; C4-C5-C6-P7 -68°; C5-C6-P7-O8 62°; hydrogen bond O10-H···O1 1.91 Å | 1.32
3: O1-C2-C3-C4 -3°; C2-C3-C4-C5 -88°; C3-C4-C5-C6 67°; C4-C5-C6-P7 77°; C5-C6-P7-O8 59°; hydrogen bond O10-H···O1 1.79 Å | 3.19
4: O1-C2-C3-C4 5°; C2-C3-C4-C5 72°; C3-C4-C5-C6 -180°; C4-C5-C6-P7 -178°; C5-C6-P7-O8 56° | 9.79
5: O1-C2-C3-C4 92°; C2-C3-C4-C5 -63°; C3-C4-C5-C6 -75°; C4-C5-C6-P7 84°; C5-C6-P7-O8 156°; hydrogen bond O9-H···O1 1.77 Å | 10.48